**Reaction thermochemistry, computed (gas phase, 298.15 K, machine-learned potential, ±0.03 eV)**

| reaction | type | ΔH (eV) | Gibbs energy of reaction (eV) |
| --- | --- | --- | --- |
| CCC(Br)Cc1ccccc1 = CC=CCc1ccccc1 + hydrogen bromide, Br | loss of hydrogen bromide | 0.776 | 0.293 |
| CCC(Br)Cc1ccccc1 + chlorine, ClCl = CCC(Br)C(Cl)c1ccccc1 + hydrogen chloride, Cl | chlorination of a saturated carbon | -1.217 | -1.169 |
| CCC(Br)Cc1ccccc1 + nitric acid, O[N+](=O)[O-] = CCC(Br)Cc1ccc([N+](=O)[O-])cc1 + water, O | nitration of the aromatic ring with nitric acid | -1.321 | -1.245 |
| CCC(Br)Cc1ccccc1 + ammonia, N = CCC(N)Cc1ccccc1 + hydrogen bromide, Br | exchange of bromine for amino | 0.227 | 0.252 |
| CCC(Br)Cc1cccs1 + hydrogen chloride, Cl = CCC(Cl)Cc1cccs1 + hydrogen bromide, Br | exchange of bromine for chlorine | 0.083 | 0.082 |
| CCC(Br)Cc1cccs1 = CC=CCc1cccs1 + hydrogen bromide, Br | loss of hydrogen bromide | 0.755 | 0.262 |
| CCC(Br)Cc1cccs1 + chlorine, ClCl = CC(Cl)C(Br)Cc1cccs1 + hydrogen chloride, Cl | chlorination of a saturated carbon | -1.332 | -1.291 |
| CCC(Br)Cc1cccs1 + ammonia, N = CCC(N)Cc1cccs1 + hydrogen bromide, Br | exchange of bromine for amino | 0.181 | 0.198 |
| CCC(Br)OC(F)(F)F = CC=COC(F)(F)F + hydrogen bromide, Br | loss of hydrogen bromide | 0.667 | 0.177 |
| CCC(Br)OC(F)(F)F + ammonia, N = CCC(N)OC(F)(F)F + hydrogen bromide, Br | exchange of bromine for amino | -0.200 | -0.174 |
| CCC(Br)OC(F)(F)F + chlorine, ClCl = FC(F)(F)OC(Br)CCCl + hydrogen chloride, Cl | chlorination of a saturated carbon | -1.206 | -1.169 |
| CCC(Br)OC(F)(F)F + methane, C = propane, CCC + FC(F)(F)OCBr | exchange of groups with methane | 0.374 | 0.293 |
| CCC(Br)Oc1ccccc1 + chlorine, ClCl = CCC(Br)Oc1cccc(Cl)c1 + hydrogen chloride, Cl | chlorination of the aromatic ring | -1.264 | -1.235 |
| CCC(Br)Oc1ccccc1 + methane, C = ethane, CC + CC(Br)Oc1ccccc1 | exchange of groups with methane | 0.128 | 0.093 |
| CCC(Br)Oc1ccccc1 + chlorine, ClCl = CC(Cl)C(Br)Oc1ccccc1 + hydrogen chloride, Cl | chlorination of a saturated carbon | -1.247 | -1.217 |
| CCC(Br)Oc1ccccc1 + nitric acid, O[N+](=O)[O-] = CCC(Br)Oc1cccc([N+](=O)[O-])c1 + water, O | nitration of the aromatic ring with nitric acid | -1.303 | -1.233 |
| CCC(Br)P(C)C + chlorine, ClCl = CCC(Cl)(Br)P(C)C + hydrogen chloride, Cl | chlorination of a saturated carbon | -1.167 | -1.123 |
| CCC(Br)P(C)C = CC=CP(C)C + hydrogen bromide, Br | loss of hydrogen bromide | 0.708 | 0.221 |
| CCC(Br)P(C)C + hydrogen chloride, Cl = CCC(Cl)P(C)C + hydrogen bromide, Br | exchange of bromine for chlorine | 0.108 | 0.107 |
| CCC(Br)P(C)C + methane, C = ethane, CC + CC(Br)P(C)C | exchange of groups with methane | 0.126 | 0.091 |
| CCCC(Br)CCO + ammonia, N = CCCC(N)CCO + hydrogen bromide, Br | exchange of bromine for amino | 0.223 | 0.263 |
| CCCC(Br)CCO = CCCC=CCO + hydrogen bromide, Br | loss of hydrogen bromide | 0.785 | 0.297 |
| CCCC(Br)CCO = C=CC(Br)CCC + water, O | loss of water | 0.396 | -0.097 |
| CCCC(Br)CCO + hydrogen chloride, Cl = CCCC(Cl)CCO + hydrogen bromide, Br | exchange of bromine for chlorine | 0.090 | 0.078 |